Fish of single atoms of Ca, Ca15, calculated:

Start (Å):
Ca (6.99, -0.13, -0.06); Ca (4.82, 1.00, -0.03); Ca (2.58, 2.28, -0.04); Ca (0.43, 3.32, -0.02); Ca (-1.57, 2.10, 0.03); Ca (-3.46, 0.52, -0.07); Ca (-5.32, -1.05, -0.05); Ca (-7.16, -2.52, -0.09); Ca (-6.97, 0.08, -0.07); Ca (-7.03, 2.56, -0.10); Ca (-5.29, 1.07, -0.02); Ca (-1.43, -2.11, 0.01); Ca (0.45, -3.20, -0.12); Ca (2.54, -2.11, 0.06); Ca (4.83, -1.17, -0.02)

Relaxed: Ca15
Energy released: 4781 kJ/mol, ±2%

Relaxed positions (Å):
Ca (6.27, 0.48, -0.87); Ca (3.65, 3.11, -1.35); Ca (0.25, 1.42, -1.64); Ca (0.87, 3.39, 1.45); Ca (-2.86, 2.88, 0.14); Ca (-3.06, -0.58, -1.42); Ca (-2.87, -3.26, 1.22); Ca (-6.13, -3.27, 3.19); Ca (-6.31, -2.40, -0.45); Ca (-6.21, 1.42, -1.21); Ca (-4.75, 0.01, 1.91); Ca (-0.91, 0.03, 1.65); Ca (0.37, -2.31, -1.01); Ca (2.82, 0.15, 0.74); Ca (3.31, -0.42, -2.94)

Heated to 2200 K, 1.5 ps at each temperature: Ca13 and 2 Ca